# Conformers (calculated, isolated molecules, atoms numbered as in the SMILES, hydrogens last, from a machine-learned potential, ±0.4 kJ/mol)

## CO[C@@H]1CSC[C@@H](CCCc2ccoc2)C1(C)C

conformer: shape | ΔE (kJ/mol)
1: C1-O2-C3-C4 -83°; C6-C7-C8-C9 -52°; C7-C8-C9-C10 -171°; C8-C9-C10-C11 -60°; C9-C10-C11-C12 -57°; O2 on C3 equatorial; C8 on C7 axial; C17 on C16 equatorial; C18 on C16 axial | 0.0
2: C1-O2-C3-C4 -83°; C6-C7-C8-C9 -56°; C7-C8-C9-C10 -171°; C8-C9-C10-C11 178°; C9-C10-C11-C12 -66°; O2 on C3 equatorial; C8 on C7 axial; C17 on C16 axial; C18 on C16 equatorial | 1.9
3: C1-O2-C3-C4 -86°; C6-C7-C8-C9 -132°; C7-C8-C9-C10 -175°; C8-C9-C10-C11 64°; C9-C10-C11-C12 -87°; O2 on C3 equatorial; C8 on C7 axial; C17 on C16 axial; C18 on C16 equatorial | 5.9
4: C1-O2-C3-C4 -58°; C6-C7-C8-C9 -72°; C7-C8-C9-C10 -79°; C8-C9-C10-C11 68°; C9-C10-C11-C12 57°; O2 on C3 axial; C8 on C7 equatorial; C17 on C16 equatorial; C18 on C16 axial | 7.1
5: C1-O2-C3-C4 -83°; C6-C7-C8-C9 -57°; C7-C8-C9-C10 104°; C8-C9-C10-C11 -175°; C9-C10-C11-C12 -59°; O2 on C3 equatorial; C8 on C7 axial; C17 on C16 axial; C18 on C16 equatorial | 10.0

## CO[C@@H]1CSC[C@H](N(C#N)C(C)=O)C1

1: C1-O2-C3-C4 -76°; C6-C7-N8-C9 -52°; C7-N8-C11-C12 176°; O2 on C3 equatorial; N8 on C7 equatorial | 0.0
2: C1-O2-C3-C4 -78°; C6-C7-N8-C9 120°; C7-N8-C11-C12 -178°; O2 on C3 equatorial; N8 on C7 equatorial | 7.3
3: C1-O2-C3-C4 -161°; C6-C7-N8-C9 119°; C7-N8-C11-C12 -178°; O2 on C3 equatorial; N8 on C7 equatorial | 8.8
4: C1-O2-C3-C4 63°; C6-C7-N8-C9 118°; C7-N8-C11-C12 -179°; O2 on C3 equatorial; N8 on C7 equatorial | 16.5
5: C1-O2-C3-C4 -74°; C6-C7-N8-C9 -55°; C7-N8-C11-C12 -5°; O2 on C3 equatorial; N8 on C7 equatorial | 18.9